Electron affinities of radicals, computed (gas phase, 298.15 K, ±2 kJ/mol)

radical                 anion                    electron affinity (kJ/mol)
N#Cc1ccc2ccc([O])cc2n1  N#Cc1ccc2ccc([O-])cc2n1  304